Isomers, computed (isolated molecules, 298.15 K, ±1.1 kJ/mol)

C13H26N2O2:

isomer	relative enthalpy (kJ/mol)
C=C(N)[C@H]1CCCN[C@]1(O)C(C)(C)COCC	0
C=C(N)[C@H]1CCCN[C@@]1(O)C(C)(C)COCC	6

C12H9N3O3:

isomer	relative enthalpy (kJ/mol)
O=[N+]([O-])c1cc(O)ccc1/N=C/c1cccnc1	0
O=[N+]([O-])c1cc(O)ccc1/N=C\c1cccnc1	12

C10H20N4O3:

isomer	relative enthalpy (kJ/mol)
CN[C@H]1CCCC[C@](/C=N\O)([C@H](N)[N+](=O)[O-])C1	17
CN[C@H]1CCCC[C@](/C=N/O)([C@@H](N)[N+](=O)[O-])C1	11
CN[C@H]1CCCC[C@](/C=N\O)([C@@H](N)[N+](=O)[O-])C1	17
CN[C@H]1CCCC[C@](/C=N/O)([C@H](N)[N+](=O)[O-])C1	0

C5H9NO:

isomer	relative enthalpy (kJ/mol)
C=CN1CCCO1	262
C=COCC(=C)N	150
CC/C=C/C(N)=O	0
C=C[C@H](O)/C=C\N	134

C5H8OSi:

isomer	relative enthalpy (kJ/mol)
C=C/C=C(\[SiH3])C=O	0
C=C/C=C(/[SiH3])C=O	8

C5H6FN3O:

isomer	relative enthalpy (kJ/mol)
Nc1c[nH]c(F)c1/C=N/O	0
Nc1c[nH]c(F)c1/C=N\O	11

C11H12ClF3N4S:

isomer	relative enthalpy (kJ/mol)
C#C[C@H]1S[C@@]1(N)C#C[C@]1(NNC(F)(F)F)CC[C@H](Cl)N1	0
C#C[C@H]1S[C@@]1(N)C#C[C@]1(NNC(F)(F)F)CC[C@@H](Cl)N1	15
C#C[C@H]1S[C@]1(N)C#C[C@]1(NNC(F)(F)F)CC[C@H](Cl)N1	3
C#C[C@H]1S[C@]1(N)C#C[C@]1(NNC(F)(F)F)CC[C@@H](Cl)N1	17

C8H14O2:

isomer	relative enthalpy (kJ/mol)
OCC/C(O)=C/C1CCC1	0
OCC/C(O)=C\C1CCC1	5